Bonds broken and formed, calculated (gas phase, 298.15 K, bond dissociation enthalpies in kJ/mol, ±1.9 kJ/mol)

C=CC=NCCO + CCl (chloromethane) → C=CC=NCC + OCCl
Broken: C-C in C=CC=NCCO 298.6, C-Cl in CCl (chloromethane) 349.7
Formed: C-C in C=CC=NCC 305.5, C-Cl in OCCl 348.1
ΔH = 648.3 - 653.6 = -5.3 kJ/mol

Cc1nc(Cl)co1 + N (ammonia) → Cc1nc(N)co1 + Cl (hydrogen chloride)
Broken: C-Cl in Cc1nc(Cl)co1 419.7, N-H in N (ammonia) 448.6
Formed: C-N in Cc1nc(N)co1 459.5, Cl-H in Cl (hydrogen chloride) 431.1
ΔH = 868.3 - 890.6 = -22.3 kJ/mol

CN(C)C(=O)CBr + C (methane) → CCBr (bromoethane) + CN(C)C=O (N,N-dimethylformamide)
Broken: C-C in CN(C)C(=O)CBr 345.5, C-H in C (methane) 438.0
Formed: C-C in CCBr (bromoethane) 377.6, C-H in CN(C)C=O (N,N-dimethylformamide) 394.6
ΔH = 783.5 - 772.2 = 11.3 kJ/mol